Reaction enthalpies from bond strengths (computed, isolated molecules, 298.15 K, bond dissociation enthalpies in kJ/mol, ±3 kJ/mol)

C#Cc1cc(OC(C)=O)nc(C#C)n1 + S → C#CS + C#Cc1nccc(OC(C)=O)n1; broken C-C in C#Cc1cc(OC(C)=O)nc(C#C)n1 556.5, S-H in S 380.5; formed C-S in C#CS 449.8, C-H in C#Cc1nccc(OC(C)=O)n1 452.2; ΔH 937.0 - 902.0 = 35.0 kJ/mol